## Enthalpies of homolysis of CC(C)CC(C)Cl, calculated (isolated molecules, 298.15 K, from a machine-learned potential, ±0.019 eV)

| bond | radicals formed | enthalpy of homolysis (eV) |
| --- | --- | --- |
| C-Cl | C[CH]CC(C)C + chlorine atom, [Cl] | 3.708 |
| C-C | isopropyl radical, C[CH]C + [CH2]C(C)Cl | 3.803 |
| C-C | [CH2]C(C)C + C[CH]Cl | 3.826 |
| C-C | CC(C)C[CH]Cl + methyl radical, [CH3] | 3.831 |
| C-C | methyl radical, [CH3] + C[CH]CC(C)Cl | 3.836 |
| C-H | C[C](Cl)CC(C)C + hydrogen atom, [H] | 4.163 |
| C-H | C[C](C)CC(C)Cl + hydrogen atom, [H] | 4.195 |
| C-H | CC(C)[CH]C(C)Cl + hydrogen atom, [H] | 4.268 |
| C-H | [CH2]C(Cl)CC(C)C + hydrogen atom, [H] | 4.406 |
| C-H | [CH2]C(C)CC(C)Cl + hydrogen atom, [H] | 4.410 |